Electron affinities of radicals, calculated (isolated molecules, 298.15 K, machine-learned potential, ±0.018 eV)

| radical | anion | electron affinity (eV) |
| --- | --- | --- |
| [O]N=C(Cl)CS | [O-]N=C(Cl)CS | 2.329 |
| ON=C(Cl)C[S] | ON=C(Cl)C[S-] | 2.538 |